## Reaction enthalpies from bond strengths (computed, gas phase, 298.15 K, bond dissociation enthalpies in kJ/mol, from a machine-learned potential, ±2 kJ/mol)

CC1CCN(F)C1 + chlorine, ClCl → hydrogen chloride, Cl + FN1CCC(CCl)C1: ΔH -123 kJ/mol
  broken: H-C in CC1CCN(F)C1 424, Cl-Cl in chlorine, ClCl 242
  formed: H-Cl in hydrogen chloride, Cl 431, C-Cl in FN1CCC(CCl)C1 358